## Dissociation curves, calculated (gas phase, molecules kept rigid in the shapes that they have in contact, zero with the same shapes far apart, ±0.1 kcal/mol)

### C[C@@H](Br)CCBr and CS, Br···S

distance (Å)	energy (kcal/mol)
3.82	-3.2
4.02	-4.0
4.22	-4.2
4.42	-4.1
4.62	-3.7
4.92	-3.1
5.22	-2.4
5.72	-1.6
6.22	-1.1
7.22	-0.5
8.22	-0.2
10.22	-0.1

### CCO and [H][H], O···H

distance (Å)	energy (kcal/mol)
2.13	-0.3
2.33	-0.8
2.53	-0.9
2.73	-0.9
2.93	-0.8
3.23	-0.6
3.53	-0.4
4.03	-0.2
4.53	-0.1
5.53	0.0
6.53	0.0
8.53	0.0

### CN and NN, N···N

distance (Å)	energy (kcal/mol)
2.61	-1.9
2.81	-5.2
3.01	-5.9
3.21	-5.6
3.41	-4.8
3.71	-3.5
4.01	-2.5
4.51	-1.4
5.01	-0.8
6.01	-0.3
7.01	-0.1
9.01	0.0